Calculated deprotonation enthalpies of CC(C=O)CC(N)=O (gas phase, 298.15 K, ±1.9 kJ/mol)

ion formed: atom, deprotonation enthalpy (kJ/mol)
- C[C-](C=O)CC(N)=O: C, 1453.8
- CC(C=O)CC([NH-])=O: N, 1476.6
- CC(C=O)[CH-]C(N)=O: C, 1521.0